## Bond dissociation enthalpies (computed, gas phase, 298.15 K, machine-learned potential, ±0.5 kcal/mol)

### COC1=CC(OC(C)=O)C1

bond: radicals formed, bond dissociation enthalpy (kcal/mol)
C-H: COC1=[C]C(OC(C)=O)C1 + [H], 115.5
C-O: C[O] + CC(=O)OC1C=[C]C1, 107.7
C-H: [CH2]OC1=CC(OC(C)=O)C1 + [H], 99.1
C-O: COC1=CC([O])C1 + C[C]=O, 98.7
C-H: [CH2]C(=O)OC1C=C(OC)C1 + [H], 98.5
C-H: COC1=C[C](OC(C)=O)C1 + [H], 96.8
C-C: COC1=CC(O[C]=O)C1 + [CH3], 93.7
C-H: COC1=CC(OC(C)=O)[CH]1 + [H], 93.2
C-O: COC1=C[CH]C1 + CC([O])=O, 85.1
C-O: [CH3] + CC(=O)OC1C=C([O])C1, 61.8

### COC1=CC([N+](=O)[O-])C1

C-H: COC1=[C]C([N+](=O)[O-])C1 + [H], 116.3
C-O: C[O] + O=[N+]([O-])C1C=[C]C1, 109.1
C-H: [CH2]OC1=CC([N+](=O)[O-])C1 + [H], 99.9
C-H: COC1=CC([N+](=O)[O-])[CH]1 + [H], 93.5
C-H: COC1=C[C]([N+](=O)[O-])C1 + [H], 90.3
C-O: [CH3] + [O]C1=CC([N+](=O)[O-])C1, 63.3
C-N: COC1=C[CH]C1 + O=[N+][O-], 57.0

### COC1=CCC1

C-H: COC1=[C]CC1 + [H], 114.1
C-O: C[O] + [C]1=CCC1, 105.7
C-H: [CH2]OC1=CCC1 + [H], 98.6
C-H: COC1=C[CH]C1 + [H], 93.4
C-H: COC1=CC[CH]1 + [H], 92.9
C-O: [CH3] + [O]C1=CCC1, 57.9